Calculated enthalpies of homolysis (isolated molecules, 298.15 K, some bonds left out, ±0.6 kcal/mol)

**O=C(O)CC(=O)c1cccc(F)c1**

bond  radicals formed                   enthalpy of homolysis (kcal/mol)
C-O   O=[C]CC(=O)c1cccc(F)c1 + [OH]     109.2
C-C   O=[C]O + [CH2]C(=O)c1cccc(F)c1    84.8
C-C   [CH2]C(=O)O + O=[C]c1cccc(F)c1    78.4
C-C   O=[C]CC(=O)O + Fc1c[c]ccc1        98.6
C-F   O=C(O)CC(=O)c1c[c]ccc1 + [F]      125.9
O-H   [O]C(=O)CC(=O)c1cccc(F)c1 + [H]   110.4
C-H   O=C(O)[CH]C(=O)c1cccc(F)c1 + [H]  91.4
C-H   O=C(O)CC(=O)c1[c]ccc(F)c1 + [H]   113.0
C-H   O=C(O)CC(=O)c1c[c]cc(F)c1 + [H]   113.5
C-H   O=C(O)CC(=O)c1cc[c]c(F)c1 + [H]   115.4
C-H   O=C(O)CC(=O)c1[c]c(F)ccc1 + [H]   114.9

**CC(=O)NN1C(=O)CC(=O)NC1=O**

bond  radicals formed                      enthalpy of homolysis (kcal/mol)
C-C   [CH3] + O=[C]NN1C(=O)CC(=O)NC1=O     91.7
C-N   C[C]=O + [NH]N1C(=O)CC(=O)NC1=O      81.5
N-N   CC([NH])=O + O=C1CC(=O)NC(=O)[N]1    88.9
C-H   [CH2]C(=O)NN1C(=O)CC(=O)NC1=O + [H]  98.9
N-H   CC(=O)[N]N1C(=O)CC(=O)NC1=O + [H]    99.2
C-H   CC(=O)NN1C(=O)[CH]C(=O)NC1=O + [H]   91.8
N-H   CC(=O)NN1C(=O)CC(=O)[N]C1=O + [H]    119.5

**COC(=O)c1cc(-c2ccccc2)[nH]n1**

bond  radicals formed                         enthalpy of homolysis (kcal/mol)
C-O   [CH3] + [O]C(=O)c1cc(-c2ccccc2)[nH]n1   87.8
C-O   C[O] + O=[C]c1cc(-c2ccccc2)[nH]n1       99.8
C-C   CO[C]=O + [c]1cc(-c2ccccc2)[nH]n1       110.9
C-C   COC(=O)c1c[c][nH]n1 + [c]1ccccc1        126.1
C-H   [CH2]OC(=O)c1cc(-c2ccccc2)[nH]n1 + [H]  99.1
C-H   COC(=O)c1[c]c(-c2ccccc2)[nH]n1 + [H]    121.8
C-H   COC(=O)c1cc(-c2[c]cccc2)[nH]n1 + [H]    111.8
C-H   COC(=O)c1cc(-c2c[c]ccc2)[nH]n1 + [H]    112.9
C-H   COC(=O)c1cc(-c2cc[c]cc2)[nH]n1 + [H]    113.2
N-H   COC(=O)C1=N[N]C(c2ccccc2)=C1 + [H]      101.3

**[N-]=[N+]=Cc1ccco1**

bond  radicals formed             enthalpy of homolysis (kcal/mol)
C-C   [CH]=[N+]=[N-] + [c]1ccco1  110.6
C-H   [N-]=[N+]=[C]c1ccco1 + [H]  88.5
C-H   [N-]=[N+]=Cc1[c]cco1 + [H]  120.5
C-H   [N-]=[N+]=Cc1c[c]co1 + [H]  119.9
C-H   [N-]=[N+]=Cc1cc[c]o1 + [H]  120.6

**COC(O)([SiH3])CCC(=O)O**

bond  radicals formed                    enthalpy of homolysis (kcal/mol)
C-O   [CH3] + [O]C(O)([SiH3])CCC(=O)O    70.8
C-O   C[O] + O=C(O)CC[C](O)[SiH3]        78.9
C-O   CO[C]([SiH3])CCC(=O)O + [OH]       91.2
C-Si  CO[C](O)CCC(=O)O + [SiH3]          73.7
C-C   CO[C](O)[SiH3] + [CH2]CC(=O)O      83.8
C-C   [CH2]C(O)([SiH3])OC + [CH2]C(=O)O  86.5
C-C   [CH2]CC(O)([SiH3])OC + O=[C]O      93.7
C-O   COC(O)([SiH3])CC[C]=O + [OH]       110.8
C-H   [CH2]OC(O)([SiH3])CCC(=O)O + [H]   95.8
O-H   COC([O])([SiH3])CCC(=O)O + [H]     93.3
Si-H  COC(O)([SiH2])CCC(=O)O + [H]       91.8
C-H   COC(O)([SiH3])[CH]CC(=O)O + [H]    97.9
C-H   COC(O)([SiH3])C[CH]C(=O)O + [H]    93.1
O-H   COC(O)([SiH3])CCC([O])=O + [H]     110.1

**C=CC(OC(C)=N)S(C)(=O)=O**

bond  radicals formed                    enthalpy of homolysis (kcal/mol)
C-C   [CH]=C + CC(=N)O[CH]S(C)(=O)=O     100.2
C-O   C=C[CH]S(C)(=O)=O + CC(=N)[O]      64.7
C-C   C=CC(O[C]=N)S(C)(=O)=O + [CH3]     97.1
C-S   C=C[CH]OC(C)=N + C[S](=O)=O        53.2
C-S   C=CC(OC(C)=N)[S](=O)=O + [CH3]     69.9
C-H   [CH]=CC(OC(C)=N)S(C)(=O)=O + [H]   112.6
C-H   C=[C]C(OC(C)=N)S(C)(=O)=O + [H]    111.2
C-H   C=C[C](OC(C)=N)S(C)(=O)=O + [H]    86.2
C-H   [CH2]C(=N)OC(C=C)S(C)(=O)=O + [H]  97.2
N-H   C=CC(OC(C)=[N])S(C)(=O)=O + [H]    100.0
C-H   [CH2]S(=O)(=O)C(C=C)OC(C)=N + [H]  104.9

**Cc1cccc(C(=O)OCC#N)c1**

bond  radicals formed                  enthalpy of homolysis (kcal/mol)
C-C   [CH3] + N#CCOC(=O)c1c[c]ccc1     104.0
C-C   Cc1c[c]ccc1 + N#CCO[C]=O         110.1
C-O   Cc1cccc([C]=O)c1 + N#CC[O]       100.7
C-O   Cc1cccc(C([O])=O)c1 + [CH2]C#N   76.5
C-C   [CH2]OC(=O)c1cccc(C)c1 + [C]#N   114.2
C-H   [CH2]c1cccc(C(=O)OCC#N)c1 + [H]  90.1
C-H   Cc1[c]ccc(C(=O)OCC#N)c1 + [H]    112.7
C-H   Cc1c[c]cc(C(=O)OCC#N)c1 + [H]    113.1
C-H   Cc1cc[c]c(C(=O)OCC#N)c1 + [H]    114.3
C-H   Cc1cccc(C(=O)O[CH]C#N)c1 + [H]   90.1
C-H   Cc1[c]c(C(=O)OCC#N)ccc1 + [H]    113.8